Proton affinities (computed, gas phase, 298.15 K, ±1.9 kJ/mol)

**FC1CCN(Cl)CC1**

ion formed: atom, proton affinity (kJ/mol)
- FC1CC[NH+](Cl)CC1: N, 880.8

**FN1CCC(Br)CC1**

- F[NH+]1CCC(Br)CC1: N, 870.4